## Computed bond dissociation enthalpies (isolated molecules, 298.15 K, some bonds left out, ±1.9 kJ/mol)

### C=NCS(C)=O

bond: radicals formed; bond dissociation enthalpy (kJ/mol)
C-S: [CH2]N=C + C[S]=O; 177
C-S: C=NC[S]=O + methyl radical, [CH3]; 234
C-N: C=[N] + [CH2]S(C)=O; 308
C-H: C=N[CH]S(C)=O + hydrogen atom, [H]; 374
C-H: [CH]=NCS(C)=O + hydrogen atom, [H]; 417
C-H: [CH2]S(=O)CN=C + hydrogen atom, [H]; 427

### C=CC(=N)CC(=C)C

C-C: C=C[C]=N + [CH2]C(=C)C; 317
C-H: C=CC(=N)[CH]C(=C)C + hydrogen atom, [H]; 367
C-H: [CH2]C(=C)CC(=N)C=C + hydrogen atom, [H]; 370
C-C: [CH2]C(=N)C=C + C=[C]C; 380
N-H: C=CC(=[N])CC(=C)C + hydrogen atom, [H]; 383
C-C: C=[C]CC(=N)C=C + methyl radical, [CH3]; 418
C-C: vinyl radical, [CH]=C + C=C(C)C[C]=N; 427
C-H: C=[C]C(=N)CC(=C)C + hydrogen atom, [H]; 440
C-H: [CH]=CC(=N)CC(=C)C + hydrogen atom, [H]; 462
C-H: [CH]=C(C)CC(=N)C=C + hydrogen atom, [H]; 470

### C=CCCS(C)=O

C-S: C=CCC[S]=O + methyl radical, [CH3]; 227
C-S: [CH2]CC=C + C[S]=O; 228
C-C: allyl radical, [CH2]C=C + [CH2]S(C)=O; 314
C-H: C=C[CH]CS(C)=O + hydrogen atom, [H]; 353
C-H: C=CC[CH]S(C)=O + hydrogen atom, [H]; 413
C-C: vinyl radical, [CH]=C + [CH2]CS(C)=O; 414
C-H: [CH2]S(=O)CCC=C + hydrogen atom, [H]; 423
C-H: C=[C]CCS(C)=O + hydrogen atom, [H]; 452
C-H: [CH]=CCCS(C)=O + hydrogen atom, [H]; 464

### COCC=CCN

C-O: methoxy radical, C[O] + [CH2]C=CCN; 295
C-N: [CH2]C=CCOC + amino radical, [NH2]; 297
C-H: COCC=C[CH]N + hydrogen atom, [H]; 323
C-H: CO[CH]C=CCN + hydrogen atom, [H]; 339
C-O: methyl radical, [CH3] + NCC=CC[O]; 350
C-C: [CH]=CCOC + [CH2]N; 392
C-H: [CH2]OCC=CCN + hydrogen atom, [H]; 403
C-C: [CH2]OC + [CH]=CCN; 407
N-H: COCC=CC[NH] + hydrogen atom, [H]; 421
C-H: COCC=[C]CN + hydrogen atom, [H]; 453
C-H: COC[C]=CCN + hydrogen atom, [H]; 459

### N#CC(N)CCC(=O)O

C-C: N#C[CH]N + [CH2]CC(=O)O; 314
C-N: N#C[CH]CCC(=O)O + amino radical, [NH2]; 329
C-H: N#C[C](N)CCC(=O)O + hydrogen atom, [H]; 351
C-C: [CH2]C(N)C#N + [CH2]C(=O)O; 370
C-C: [CH2]CC(N)C#N + O=[C]O; 391
C-H: N#CC(N)C[CH]C(=O)O + hydrogen atom, [H]; 400
C-H: N#CC(N)[CH]CC(=O)O + hydrogen atom, [H]; 425
N-H: N#CC([NH])CCC(=O)O + hydrogen atom, [H]; 428
C-O: N#CC(N)CC[C]=O + hydroxyl radical, [OH]; 461
O-H: N#CC(N)CCC([O])=O + hydrogen atom, [H]; 463
C-C: [C]#N + N[CH]CCC(=O)O; 468

### C=CC(N)C(=O)OCN

C-N: C=C[CH]C(=O)OCN + amino radical, [NH2]; 289
C-C: C=C[CH]N + NCO[C]=O; 291
C-H: C=C[C](N)C(=O)OCN + hydrogen atom, [H]; 297
C-C: vinyl radical, [CH]=C + N[CH]C(=O)OCN; 331
C-N: [CH2]OC(=O)C(N)C=C + amino radical, [NH2]; 382
C-H: C=CC(N)C(=O)O[CH]N + hydrogen atom, [H]; 406
C-O: C=CC(N)[C]=O + NC[O]; 413
N-H: C=CC([NH])C(=O)OCN + hydrogen atom, [H]; 427
N-H: C=CC(N)C(=O)OC[NH] + hydrogen atom, [H]; 435
C-H: C=[C]C(N)C(=O)OCN + hydrogen atom, [H]; 461
C-H: [CH]=CC(N)C(=O)OCN + hydrogen atom, [H]; 468